# Bond lengths and angles, computed (gas phase, atoms numbered as in the SMILES, hydrogens last)

## O=[N+]([O-])C/N=C/CF

| bond | length (Å) |
| --- | --- |
| O1=N2 | 1.219 |
| N2-O3 | 1.217 |
| N2-C4 | 1.509 |
| C4-N5 | 1.434 |
| N5=C6 | 1.268 |
| C6-C7 | 1.493 |
| C7-F8 | 1.383 |

| angle | value (degrees) |
| --- | --- |
| O1-N2-O3 | 126.1 |
| O1-N2-C4 | 116.9 |
| O3-N2-C4 | 116.9 |
| N2-C4-N5 | 108.9 |
| C4-N5-C6 | 116.0 |
| N5-C6-C7 | 120.3 |
| C6-C7-F8 | 109.1 |

## O=[N+]([O-])C/N=C\CF

| bond | length (Å) |
| --- | --- |
| O1=N2 | 1.218 |
| N2-O3 | 1.217 |
| N2-C4 | 1.516 |
| C4-N5 | 1.436 |
| N5=C6 | 1.269 |
| C6-C7 | 1.500 |
| C7-F8 | 1.380 |

| angle | value (degrees) |
| --- | --- |
| O1-N2-O3 | 125.8 |
| O1-N2-C4 | 114.7 |
| O3-N2-C4 | 119.5 |
| N2-C4-N5 | 114.4 |
| C4-N5-C6 | 121.4 |
| N5-C6-C7 | 131.4 |
| C6-C7-F8 | 112.8 |

## C=C/C=C(\C(N)=O)c1cccs1

| bond | length (Å) |
| --- | --- |
| C1=C2 | 1.341 |
| C2-C3 | 1.449 |
| C3=C4 | 1.353 |
| C4-C5 | 1.503 |
| C5-N6 | 1.359 |
| C5=O7 | 1.218 |
| C4-C8 | 1.466 |
| C8:C9 | 1.375 |
| C9:C10 | 1.419 |
| C10:C11 | 1.366 |
| C11:S12 | 1.710 |
| S12:C8 | 1.727 |

| angle | value (degrees) |
| --- | --- |
| C1-C2-C3 | 120.9 |
| C2-C3-C4 | 127.9 |
| C3-C4-C5 | 120.7 |
| C3-C4-C8 | 120.7 |
| C5-C4-C8 | 118.5 |
| C4-C5-N6 | 115.1 |
| C4-C5-O7 | 123.1 |
| N6-C5-O7 | 121.8 |
| C4-C8-C9 | 128.7 |
| C4-C8-S12 | 121.0 |
| C9-C8-S12 | 110.3 |
| C8-C9-C10 | 113.2 |
| C9-C10-C11 | 112.4 |
| C10-C11-S12 | 111.6 |

## O/C(=C\Cl)Cc1ccncc1

| bond | length (Å) |
| --- | --- |
| O1-C2 | 1.353 |
| C2=C3 | 1.335 |
| C3-Cl4 | 1.731 |
| C2-C5 | 1.498 |
| C5-C6 | 1.500 |
| C6:C7 | 1.391 |
| C7:C8 | 1.390 |
| C8:N9 | 1.335 |
| N9:C10 | 1.335 |
| C10:C11 | 1.390 |
| C11:C6 | 1.391 |

| angle | value (degrees) |
| --- | --- |
| O1-C2-C3 | 123.8 |
| O1-C2-C5 | 111.5 |
| C3-C2-C5 | 124.8 |
| C2-C3-Cl4 | 120.0 |
| C2-C5-C6 | 114.2 |
| C5-C6-C7 | 121.4 |
| C5-C6-C11 | 121.3 |
| C7-C6-C11 | 117.3 |
| C6-C7-C8 | 119.2 |
| C7-C8-N9 | 123.8 |
| C8-N9-C10 | 116.7 |
| N9-C10-C11 | 123.8 |
| C10-C11-C6 | 119.2 |

## NC[C@@H](CCO)c1ccc(N)cc1

| bond | length (Å) |
| --- | --- |
| N1-C2 | 1.468 |
| C2-C3 | 1.533 |
| C3-C4 | 1.537 |
| C4-C5 | 1.523 |
| C5-O6 | 1.409 |
| C3-C7 | 1.512 |
| C7:C8 | 1.392 |
| C8:C9 | 1.390 |
| C9:C10 | 1.394 |
| C10-N11 | 1.399 |
| C10:C12 | 1.396 |
| C12:C13 | 1.387 |
| C13:C7 | 1.396 |

| angle | value (degrees) |
| --- | --- |
| N1-C2-C3 | 111.9 |
| C2-C3-C4 | 115.1 |
| C2-C3-C7 | 109.1 |
| C4-C3-C7 | 110.0 |
| C3-C4-C5 | 117.3 |
| C4-C5-O6 | 114.3 |
| C3-C7-C8 | 121.3 |
| C3-C7-C13 | 121.2 |
| C8-C7-C13 | 117.5 |
| C7-C8-C9 | 121.6 |
| C8-C9-C10 | 120.4 |
| C9-C10-N11 | 120.8 |
| C9-C10-C12 | 118.5 |
| N11-C10-C12 | 120.6 |